Effects of one substituent (computed, gas phase, 298.15 K, from a machine-learned potential, ±0.5 kcal/mol):

Bond dissociation enthalpy:

substituent	molecule	product	bond dissociation enthalpy (kcal/mol)
mercapto	COC(=O)c1cccc(S)n1	COC(=O)c1cc[c]c(S)n1 + [H]	113.8
carbamoyl	COC(=O)c1cccc(C(N)=O)n1	COC(=O)c1cc[c]c(C(N)=O)n1 + [H]	115.9
carboxy	COC(=O)c1cccc(C(=O)O)n1	COC(=O)c1cc[c]c(C(=O)O)n1 + [H]	116.1
ethynyl	C#Cc1cccc(C(=O)OC)n1	C#Cc1[c]ccc(C(=O)OC)n1 + [H]	114.2
H	2-methoxycarbonylpyridine, COC(=O)c1ccccn1	COC(=O)c1cc[c]cn1 + [H]	113.5

substituent,molecule,product,bond dissociation enthalpy (kcal/mol)
methylthio,COC(=O)CS(=O)(=O)NCSC,COC(=O)CS(=O)(=O)[N]CSC + [H],103.3
tert-butyl,COC(=O)CS(=O)(=O)NCC(C)(C)C,COC(=O)CS(=O)(=O)[N]CC(C)(C)C + [H],102.7
isopropyl,COC(=O)CS(=O)(=O)NCC(C)C,COC(=O)CS(=O)(=O)[N]CC(C)C + [H],103.2
bromo,COC(=O)CS(=O)(=O)NCBr,COC(=O)CS(=O)(=O)[N]CBr + [H],109.3
trifluoromethyl,COC(=O)CS(=O)(=O)NCC(F)(F)F,COC(=O)CS(=O)(=O)[N]CC(F)(F)F + [H],105.9

Deprotonation enthalpy:

substituent,molecule,product,deprotonation enthalpy (kcal/mol)
aminomethyl,NCC(CO)CO,NCC(C[O-])CO,359.6
methoxycarbonyl,COC(=O)C(CO)CO,COC(=O)C(C[O-])CO,357.2
4-chlorophenyl,OCC(CO)c1ccc(Cl)cc1,[O-]CC(CO)c1ccc(Cl)cc1,351.3
methylsulfinyl,CS(=O)C(CO)CO,CS(=O)C(C[O-])CO,355.0
vinyl,C=CC(CO)CO,C=CC(C[O-])CO,357.0